Electron affinities of radicals (calculated, gas phase, 298.15 K, ±0.6 kcal/mol)

radical,anion,electron affinity (kcal/mol)
Cc1ccc(C([N]c2ncns2)C(F)F)cc1C(=O)OC(N)=O,Cc1ccc(C([N-]c2ncns2)C(F)F)cc1C(=O)OC(N)=O,74.8
Cc1ccc(C=N[O])[nH]1,Cc1ccc(C=N[O-])[nH]1,48.0
CC1=CC=C(C=NO)[N]1,Cc1ccc(C=NO)[n-]1,52.4
Cc1ccc(C=NO)c([S])c1,Cc1ccc(C=NO)c([S-])c1,60.0
Cc1ccc(C=N[O])cc1Cc1ccns1,Cc1ccc(C=N[O-])cc1Cc1ccns1,46.8
Cc1ccc(C[O])c(C(F)F)c1CO,Cc1ccc(C[O-])c(C(F)F)c1CO,61.8
Cc1ccc(CO)c(C(F)F)c1C[O],Cc1ccc(CO)c(C(F)F)c1C[O-],60.5